## Computed geometry and vibrations (gas phase, Å, at the energy minimum)

### COC(C)(OC)c1ccc(C#N)cc1, C11H13NO2

Frequencies (harmonic, cm-1): 44, 60, 104, 111, 129, 154, 173, 183, 216, 255, 272, 293, 314, 351, 398, 410, 462, 470, 540, 555, 556, 613, 653, 691, 751, 790, 859, 863, 893, 911, 985, 1000, 1040, 1078, 1091, 1117, 1126, 1157, 1182, 1188, 1193, 1199, 1219, 1226, 1240, 1308, 1321, 1335, 1409, 1432, 1472, 1477, 1487, 1498, 1499, 1510, 1519, 1529, 1544, 1612, 1660, 2280, 3032, 3032, 3058, 3101, 3103, 3145, 3147, 3149, 3151, 3193, 3204, 3210, 3229
Zero-point energy: 138.3 kcal/mol
Entropy at 298.15 K (vibrations below 60 cm^-1 counted as 60): 488.2 J/(mol K)
Rotational constants (GHz): 1.722, 0.363, 0.344

27
COC(C)(OC)c1ccc(C#N)cc1 C11H13NO2
H 2.602 -2.104 -1.204
O 1.450 -1.165 0.786
C -2.451 1.197 -0.581
C -3.910 2.301 1.048
C -1.256 0.562 -0.896
C -0.286 0.366 0.082
O 0.895 -0.945 -1.461
C -2.680 1.640 0.721
C 2.146 0.784 -0.284
C -1.712 1.442 1.709
H -0.432 -1.970 1.176
N -4.902 2.836 1.313
H 1.750 -2.223 -2.758
H -3.206 1.352 -1.337
H 3.120 0.319 -0.417
H -1.897 1.783 2.717
H 2.744 -0.800 -2.405
C 2.073 -1.544 -1.975
C -0.523 0.809 1.384
C 1.057 -0.275 -0.234
C 0.590 -2.282 0.957
H 1.949 1.474 -1.103
H 0.228 0.644 2.144
H 0.582 -2.913 0.068
H 0.986 -2.841 1.799
H -1.074 0.214 -1.900
H 2.156 1.338 0.651

### COc1ccc([C@@H](C=O)/C=C/S(C)(=O)=O)cc1, C12H14O4S

Frequencies (harmonic, cm-1): 23, 25, 44, 61, 77, 88, 106, 140, 172, 188, 213, 230, 254, 268, 295, 322, 327, 364, 414, 423, 434, 477, 507, 534, 553, 590, 641, 696, 735, 744, 767, 826, 826, 829, 849, 861, 940, 955, 976, 983, 986, 993, 1014, 1032, 1075, 1084, 1131, 1175, 1183, 1199, 1206, 1214, 1226, 1275, 1293, 1310, 1326, 1339, 1352, 1362, 1378, 1414, 1455, 1461, 1463, 1480, 1508, 1517, 1555, 1628, 1664, 1688, 1775, 2945, 3010, 3025, 3060, 3095, 3163, 3165, 3173, 3176, 3177, 3178, 3194, 3208, 3223
Zero-point energy: 152.0 kcal/mol
Entropy at 298.15 K (vibrations below 60 cm^-1 counted as 60): 562.5 J/(mol K)
Rotational constants (GHz): 0.636, 0.217, 0.183

31
COc1ccc([C@@H](C=O)/C=C/S(C)(=O)=O)cc1 C12H14O4S
H -0.202 2.076 -2.719
H 1.921 -0.478 -0.502
H -1.104 -2.195 -3.289
H -1.120 -1.674 4.501
H 1.945 -2.118 1.352
C 0.616 -0.982 2.582
C -0.144 1.103 1.654
C 0.557 1.873 -0.648
C 1.361 -1.211 1.422
H -0.724 0.380 3.584
O -1.843 1.095 -4.228
C -1.004 0.350 -1.884
C -0.053 -1.744 4.717
S -1.959 -0.001 -3.313
H -1.116 -0.349 -1.066
H 0.127 2.810 -0.274
H 0.135 -2.612 5.339
C -0.140 0.180 2.700
H 2.589 2.661 -0.241
C 1.985 2.207 -1.045
H -1.709 -1.682 -4.887
C -0.242 1.439 -1.842
C 0.587 0.886 0.495
O 2.459 1.979 -2.129
C 1.344 -0.287 0.394
H 0.273 -0.843 5.239
C -1.125 -1.389 -4.017
H -0.123 -1.088 -4.308
O -3.249 -0.442 -2.869
H -0.739 2.002 1.751
O 0.696 -1.946 3.532

### COc1ccc([C@@H](C=O)/C=C\S(C)(=O)=O)cc1, C12H14O4S

Frequencies (harmonic, cm-1): 26, 43, 54, 69, 93, 105, 132, 152, 164, 204, 217, 241, 253, 261, 281, 344, 363, 372, 414, 429, 449, 478, 516, 551, 577, 586, 644, 683, 727, 737, 751, 769, 814, 829, 839, 847, 934, 954, 976, 978, 980, 1010, 1024, 1032, 1079, 1097, 1130, 1171, 1182, 1199, 1203, 1213, 1222, 1252, 1291, 1298, 1339, 1350, 1358, 1365, 1390, 1417, 1455, 1458, 1460, 1480, 1507, 1517, 1552, 1627, 1660, 1671, 1776, 2950, 3024, 3054, 3078, 3094, 3160, 3161, 3162, 3171, 3172, 3195, 3197, 3207, 3222
Zero-point energy: 152.2 kcal/mol
Entropy at 298.15 K (vibrations below 60 cm^-1 counted as 60): 552.6 J/(mol K)
Rotational constants (GHz): 0.566, 0.301, 0.224

31
COc1ccc([C@@H](C=O)/C=C\S(C)(=O)=O)cc1 C12H14O4S
H 3.737 0.080 -0.137
H -2.480 0.222 2.376
H 0.917 2.334 0.062
O -1.164 -1.500 4.128
C 1.388 0.688 2.353
O 3.813 1.515 1.270
H 1.914 1.588 2.650
H -1.128 -0.867 -4.544
C 0.999 0.187 -0.085
H -0.607 -1.641 -2.448
C -1.969 -0.339 -4.091
H -1.543 -0.195 0.898
H -2.545 -1.032 -3.476
H -0.590 2.605 -1.881
C 3.272 0.583 0.728
H 2.041 -1.048 1.285
H -2.603 0.068 -4.871
C 0.564 -0.913 -0.811
O 0.127 -2.100 2.093
C -0.282 -0.764 -1.911
C -1.945 -0.558 1.840
C 0.361 0.300 3.111
C -0.261 1.625 -1.568
C -0.698 0.509 -2.288
S -0.620 -1.137 2.854
H 0.857 -1.906 -0.499
H 0.060 0.859 3.986
C 0.582 1.462 -0.484
O -1.524 0.770 -3.332
H -2.591 -1.419 1.680
C 1.916 0.022 1.113

### C[Si](C)(C)CC(=O)c1ccc(Cl)cc1, C11H15ClOSi

Frequencies (harmonic, cm-1): 16, 25, 48, 92, 112, 141, 148, 163, 167, 190, 198, 218, 229, 248, 274, 318, 335, 415, 450, 480, 531, 566, 627, 638, 668, 680, 695, 702, 708, 723, 743, 778, 800, 832, 842, 861, 874, 877, 888, 971, 1003, 1026, 1034, 1117, 1120, 1138, 1144, 1195, 1291, 1293, 1298, 1300, 1314, 1326, 1425, 1455, 1456, 1458, 1460, 1470, 1472, 1476, 1527, 1615, 1639, 1718, 3026, 3028, 3030, 3060, 3108, 3111, 3112, 3113, 3114, 3120, 3122, 3204, 3205, 3217, 3219
Zero-point energy: 144.1 kcal/mol
Entropy at 298.15 K (vibrations below 60 cm^-1 counted as 60): 538.3 J/(mol K)
Rotational constants (GHz): 1.194, 0.243, 0.221

29
C[Si](C)(C)CC(=O)c1ccc(Cl)cc1 C11H15ClOSi
H 2.027 2.048 2.687
O 0.371 -1.910 1.629
Si 0.023 1.495 1.355
C 0.800 1.866 -0.302
C -0.857 -0.915 -1.637
C -0.190 -1.623 -0.638
H 1.426 2.757 -0.227
H 0.905 1.055 3.621
H 1.921 0.306 2.396
H -1.909 0.128 0.597
C -1.054 -0.066 1.243
H 1.107 -3.263 -0.212
H -1.258 -0.744 -3.748
H -1.467 -0.059 -1.392
H 1.314 -3.963 -2.600
C 1.343 1.200 2.632
C 0.711 -3.112 -2.319
C 0.038 -2.389 -3.298
Cl 0.180 -2.865 -4.954
H -0.534 3.830 1.953
C -0.260 -1.258 0.815
C -1.096 2.899 1.864
H -1.417 -0.258 2.254
H 0.050 2.053 -1.072
C 0.594 -2.723 -0.995
H -1.563 2.699 2.829
H 1.430 1.044 -0.644
C -0.746 -1.292 -2.970
H -1.891 3.060 1.134